Geometry and vibrations, calculated (isolated molecules, Å, at the energy minimum)

**CC(C)[C@H]1CCC(=O)[C@H](Br)C1, C9H15BrO**

Harmonic vibrations (cm^-1): 46, 65, 86, 134, 182, 213, 231, 236, 250, 303, 337, 392, 423, 458, 483, 508, 561, 677, 711, 765, 808, 869, 898, 929, 956, 963, 975, 1013, 1040, 1065, 1097, 1122, 1154, 1162, 1206, 1216, 1222, 1275, 1279, 1290, 1320, 1345, 1352, 1370, 1373, 1403, 1408, 1415, 1428, 1476, 1480, 1493, 1504, 1506, 1516, 1518, 1773, 3009, 3016, 3023, 3032, 3033, 3038, 3050, 3083, 3095, 3106, 3109, 3112, 3116, 3124, 3141
Zero-point energy: 142.1 kcal/mol
Entropy at 298.15 K (vibrations below 60 cm^-1 counted as 60): 454.4 J/(mol K)
Rotational constants (GHz): 1.106, 0.546, 0.419

26
CC(C)[C@H]1CCC(=O)[C@H](Br)C1 C9H15BrO
C -1.9159 1.4717 -1.3052
C -0.5014 1.7404 -1.7502
H -3.1132 0.7393 0.3024
H 0.1395 -2.6056 0.3697
H -0.1522 2.6438 -1.2454
H 0.1078 -0.3153 -1.9444
H 2.3006 -1.5521 2.3499
C -1.0985 -0.0793 0.5069
H 1.8683 -2.8857 0.2389
C -2.0794 1.0234 0.1371
H 0.6148 1.1768 0.6579
C 1.4796 -0.8935 2.0673
H 1.4354 0.7971 -1.6586
O -2.8751 1.5372 -2.0399
C 1.0684 -2.1957 -0.0292
C 1.3548 -0.8131 0.5492
H 2.3217 -0.4825 0.1562
C 0.3408 0.2605 0.1238
H -1.4187 -0.9726 -0.0399
C 0.4083 0.5660 -1.3718
H 1.6669 0.0884 2.5025
H 0.5714 -1.2945 2.5189
H -0.5118 1.9242 -2.8222
H 0.9949 -2.1826 -1.1159
H -1.1925 -0.2980 1.5702
Br -1.8144 2.6014 1.2717

**CC(C)[C@H]1CCC(=O)[C@@H](Br)C1, C9H15BrO**

Harmonic vibrations (cm^-1): 45, 62, 110, 123, 172, 209, 234, 248, 272, 279, 321, 336, 410, 459, 466, 541, 552, 702, 716, 783, 819, 871, 902, 929, 950, 975, 985, 1006, 1056, 1069, 1088, 1111, 1129, 1160, 1187, 1217, 1224, 1244, 1280, 1312, 1315, 1346, 1348, 1362, 1368, 1400, 1403, 1411, 1428, 1479, 1491, 1495, 1504, 1508, 1516, 1518, 1790, 2985, 3012, 3032, 3032, 3036, 3038, 3049, 3075, 3084, 3103, 3109, 3112, 3114, 3119, 3123
Zero-point energy: 141.9 kcal/mol
Entropy at 298.15 K (vibrations below 60 cm^-1 counted as 60): 455.7 J/(mol K)
Rotational constants (GHz): 1.195, 0.461, 0.367

26
CC(C)[C@H]1CCC(=O)[C@@H](Br)C1 C9H15BrO
H 1.6583 -0.9423 0.4933
H 0.2758 1.9026 -1.9463
H -1.3940 0.1680 -1.3830
C -2.4125 0.1382 1.2224
H -2.8678 -0.1442 0.2725
H -1.5395 -2.3373 1.9851
C 1.4234 0.1172 0.6201
H 3.3751 0.7279 -0.1579
H 1.6432 0.3718 1.6582
C -0.3460 0.0044 -1.1371
H -0.1270 -1.0494 -1.3220
O 2.8116 0.2787 -2.5590
H -3.0231 -0.2926 2.0157
H -0.2412 1.4316 0.4475
H -1.3594 -2.2091 0.2426
H -0.6030 -0.1018 2.3165
C -0.0544 0.3569 0.3237
C 1.9907 0.6520 -1.7594
H 2.1485 2.0032 -0.1260
C -0.9408 -1.8841 1.1956
H -2.4616 1.2239 1.3114
Br 0.1164 0.4463 -3.9241
C -0.9761 -0.3639 1.3209
H 0.0695 -2.2829 1.2764
C 0.5145 0.8464 -2.0763
C 2.3193 0.9387 -0.3107

**Cc1ccc(C(=O)C(=O)[C@H]2CO2)cc1, C11H10O3**

Harmonic vibrations (cm^-1): 9, 29, 35, 90, 101, 126, 156, 242, 254, 279, 339, 354, 401, 410, 444, 490, 534, 638, 648, 706, 744, 781, 809, 846, 858, 870, 887, 918, 977, 1000, 1011, 1029, 1041, 1064, 1101, 1134, 1169, 1175, 1200, 1225, 1245, 1256, 1325, 1339, 1348, 1399, 1418, 1441, 1497, 1499, 1519, 1551, 1619, 1658, 1719, 1762, 3041, 3110, 3127, 3134, 3167, 3180, 3182, 3207, 3208, 3237
Zero-point energy: 116.2 kcal/mol
Entropy at 298.15 K (vibrations below 60 cm^-1 counted as 60): 478.5 J/(mol K)
Rotational constants (GHz): 1.623, 0.373, 0.354

24
Cc1ccc(C(=O)C(=O)[C@H]2CO2)cc1 C11H10O3
O -0.9978 2.9485 0.5123
H -2.6333 -1.5830 -0.5051
O 1.3846 2.4324 -2.0566
H 2.3987 4.2881 -1.9336
C -1.6547 -1.4328 -0.0690
O 1.8807 1.5917 1.0476
C 0.6084 3.2692 -1.1948
C -1.1017 -0.1597 -0.0474
C -0.9712 -2.5205 0.4726
H -0.0680 3.9588 -1.6841
C 0.0258 2.5736 -0.0133
H 0.8255 -3.1396 1.4706
C -1.5648 -3.8981 0.4253
H -2.6506 -3.8584 0.4847
C 2.0598 3.4548 -1.3326
H -1.1956 -4.5125 1.2438
H -1.3020 -4.3962 -0.5088
C 0.1551 0.0437 0.5226
H -1.6569 0.6714 -0.4576
C 0.2870 -2.3045 1.0424
H 1.8206 -0.8672 1.5060
C 0.8480 -1.0396 1.0676
H 2.7110 3.1052 -0.5449
C 0.7914 1.3746 0.5521

**C1=C[C@H](Oc2ccccc2)[C@@H](c2cccs2)CC1, C16H16OS**

Harmonic vibrations (cm^-1): 15, 24, 45, 80, 92, 106, 154, 212, 220, 240, 269, 320, 360, 384, 420, 444, 516, 523, 528, 557, 592, 612, 621, 638, 676, 697, 704, 706, 754, 764, 786, 833, 834, 840, 870, 890, 899, 913, 930, 939, 978, 993, 996, 1010, 1014, 1043, 1055, 1064, 1086, 1098, 1105, 1107, 1120, 1170, 1192, 1195, 1206, 1226, 1242, 1272, 1276, 1304, 1315, 1330, 1346, 1359, 1378, 1382, 1391, 1416, 1429, 1483, 1485, 1490, 1497, 1532, 1582, 1635, 1651, 1702, 3008, 3018, 3024, 3043, 3067, 3093, 3158, 3180, 3182, 3189, 3203, 3208, 3211, 3217, 3224, 3255
Zero-point energy: 175.0 kcal/mol
Entropy at 298.15 K (vibrations below 60 cm^-1 counted as 60): 520.9 J/(mol K)
Rotational constants (GHz): 0.500, 0.294, 0.213

34
C1=C[C@H](Oc2ccccc2)[C@@H](c2cccs2)CC1 C16H16OS
C -0.2803 -2.8573 -1.1742
H -2.7174 -0.3126 1.8553
S 0.4698 0.9038 2.9738
C 0.4559 -3.9574 -1.5799
H 1.0655 0.5619 0.0358
C 0.2154 1.4396 -1.7416
H 0.6409 2.9380 0.8987
C -0.4114 2.8867 0.6037
C 0.3263 -1.6024 -1.0866
H 3.4442 -2.4561 -2.0763
C -1.4847 -0.5752 3.6815
H -1.8446 1.3547 0.1239
C -0.1076 2.7268 -1.8766
H -1.6540 3.8084 -0.9019
C -0.8491 0.7482 1.8729
C -1.8114 -0.0718 2.3913
H 0.2206 -0.3447 5.0533
C -0.2724 -0.1301 4.1206
H 2.3783 -4.6850 -2.2204
C 0.0888 0.6920 -0.4435
C 1.8050 -3.8255 -1.9056
H -1.3250 -2.9435 -0.9121
C 2.4004 -2.5766 -1.8220
O -0.4858 -0.5926 -0.6689
H -2.1182 -1.2349 4.2538
H -0.0237 -4.9245 -1.6386
C 1.6717 -1.4579 -1.4170
H 2.1607 -0.4970 -1.3732
H 0.5571 0.8702 -2.5969
C -0.5964 3.5765 -0.7422
H -0.0746 4.5352 -0.7495
H -0.9829 3.3944 1.3803
H -0.0285 3.1910 -2.8521
C -0.8325 1.4180 0.5344

**N#C[C@](O)(Cc1ccco1)C(F)(F)F, C8H6F3NO2**

Harmonic vibrations (cm^-1): 33, 61, 70, 103, 128, 165, 190, 268, 293, 314, 342, 394, 426, 433, 451, 554, 567, 606, 613, 642, 690, 747, 760, 768, 833, 888, 896, 908, 947, 990, 1032, 1074, 1112, 1162, 1177, 1228, 1246, 1247, 1260, 1287, 1306, 1349, 1419, 1456, 1471, 1555, 1657, 2292, 3072, 3136, 3263, 3274, 3298, 3763
Zero-point energy: 84.7 kcal/mol
Entropy at 298.15 K (vibrations below 60 cm^-1 counted as 60): 465.8 J/(mol K)
Rotational constants (GHz): 1.465, 0.438, 0.415

20
N#C[C@](O)(Cc1ccco1)C(F)(F)F C8H6F3NO2
H -0.5782 3.8499 1.5026
F 1.2814 -2.9635 -1.9820
F 1.7753 -2.8600 0.1134
F -0.2229 -3.3820 -0.5010
O -0.5124 -0.9696 -1.7758
C -1.5527 2.4757 0.1380
O -1.4357 1.1361 -0.1037
H 0.5891 -1.0282 1.4004
N 2.5693 0.3472 -1.1920
C -0.4693 0.6640 0.7469
C -0.6965 2.8556 1.1119
C 0.8231 -2.6145 -0.7897
H -2.2796 2.9963 -0.4563
H -1.0275 -1.3943 0.7783
C 0.4278 -1.1300 -0.7536
C -0.1404 -0.7775 0.6330
C 0.0142 1.6747 1.5058
C 1.6439 -0.3213 -1.0137
H 0.7868 1.5921 2.2492
H -0.9956 -0.1509 -1.6118

**CN(C[SiH3])C(=O)COc1ccccc1, C10H15NO2Si**

Harmonic vibrations (cm^-1): 19, 29, 53, 66, 80, 112, 125, 146, 199, 240, 285, 296, 320, 393, 420, 430, 490, 499, 518, 563, 573, 603, 622, 704, 714, 758, 766, 767, 799, 841, 858, 910, 934, 959, 964, 982, 998, 1009, 1015, 1038, 1047, 1091, 1108, 1144, 1155, 1171, 1201, 1219, 1259, 1285, 1292, 1326, 1332, 1364, 1386, 1440, 1462, 1487, 1492, 1494, 1509, 1535, 1545, 1638, 1651, 1704, 2245, 2250, 2281, 3033, 3052, 3067, 3092, 3118, 3122, 3184, 3188, 3192, 3202, 3210, 3215
Zero-point energy: 145.7 kcal/mol
Entropy at 298.15 K (vibrations below 60 cm^-1 counted as 60): 513.3 J/(mol K)
Rotational constants (GHz): 0.841, 0.475, 0.400

29
CN(C[SiH3])C(=O)COc1ccccc1 C10H15NO2Si
H 2.6452 0.1319 -0.7149
H -3.9785 -0.4860 -1.9776
O 1.0513 -1.5033 -0.9713
C 1.2059 1.6488 1.9626
C 2.2453 0.9900 -0.1904
H -0.6008 2.7641 0.2129
H -3.3360 -1.2673 0.2809
Si -0.5376 2.2836 1.6089
H 3.0634 1.6653 0.0601
N 1.5842 0.5838 1.0352
C -1.2534 -1.4227 -0.1727
C -0.2821 -1.2553 -1.1546
C 1.2438 -0.6821 1.3657
O 0.7486 -0.9653 2.4504
H 1.2533 1.2546 2.9767
C -2.5836 -1.1407 -0.4847
H -0.8443 3.4060 2.5187
H -0.9982 -1.7508 0.8238
H -2.2270 -0.1973 -3.7124
C 1.4832 -1.7940 0.3443
C -0.6340 -0.8112 -2.4296
C -2.9449 -0.7012 -1.7491
H 2.5488 -2.0024 0.2591
H 0.1436 -0.6926 -3.1707
H 0.9864 -2.6780 0.7418
C -1.9603 -0.5387 -2.7223
H -1.5158 1.1992 1.7921
H 1.5553 1.5089 -0.8582
H 1.9380 2.4528 1.8751